**Reaction thermochemistry (calculated, gas phase, 298.15 K, ±3 kJ/mol)**

reaction                                                                    reaction enthalpy (kJ/mol)  Gibbs energy of reaction (kJ/mol)  log10 K
O=CC(C=C[N+](=O)[O-])CCl + water, O → O=[N+]([O-])C=CC(CCl)C(O)O            -39.2                       8.8                                -1.5
O=CC(C=C[N+](=O)[O-])CCl → C=C(C=O)C=C[N+](=O)[O-] + hydrogen chloride, Cl  25.1                        -19.0                              3.3